## Heats of reaction, computed (isolated molecules, 298.15 K, machine-learned potential, ±0.03 eV)

reaction: type | reaction enthalpy (eV)
- C[Si](C)(C)C(F)CF + chlorine, ClCl ⇌ C[Si](C)(C)C(F)C(F)Cl + hydrogen chloride, Cl: chlorination of a saturated carbon | -1.297
- C[Si](C)(C)C(F)CF + methane, C ⇌ CC(F)[Si](C)(C)C + fluoromethane, CF: exchange of groups with methane | 0.228
- C[Si](C)(C)C(F)CF + chlorine, ClCl ⇌ C[Si](C)(CCl)C(F)CF + hydrogen chloride, Cl: chlorination of a saturated carbon | -1.122
- C[Si](C)(C)C(F)CF + methane, C ⇌ CCF + C[Si](C)(C)CF: exchange of groups with methane | 0.214
- CC(C)(C)C1COC(C=O)C1 + hydrogen peroxide, OO ⇌ CC(C)(C)C1COC(C(=O)O)C1 + water, O: oxidation of the C(=O)-H group with hydrogen peroxide | -3.855
- CC(C)(C)C1COC(C=O)C1 + water, O ⇌ CC(C)(C)C1COC(C(O)O)C1: hydration of the carbonyl group | -0.440
- CC(C)(C)C1COC(C=O)C1 + methane, C ⇌ formaldehyde, C=O + CC1CC(C(C)(C)C)CO1: exchange of groups with methane | 0.344
- CC(C)(C)C1COC(C=O)C1 + hydrogen cyanide, C#N ⇌ CC(C)(C)C1COC(C(O)C#N)C1: addition of hydrogen cyanide to the carbonyl group | -0.740
- CC(C)(C)C1COC(C=O)C1 + hydrogen, [H][H] ⇌ CC(C)(C)C1COC(CO)C1: hydrogenation of the C=O bond | -0.885
- CC(C)(C)C1COC(C=O)C1 + hydroxylamine, NO ⇌ CC(C)(C)C1COC(C=NO)C1 + water, O: oxime formation | -0.576
- CC(C)(C)C1COC(C=O)C1 + methylamine, CN ⇌ CN=CC1CC(C(C)(C)C)CO1 + water, O: imine formation with methylamine | -0.243
- CC(C)(C)C1COC(C=O)C1 + chlorine, ClCl ⇌ CC(C)(C)C1CC(C=O)OC1Cl + hydrogen chloride, Cl: chlorination of a saturated carbon | -1.495
- NCCC(O)CCl + chlorine, ClCl ⇌ NCCC(O)(Cl)CCl + hydrogen chloride, Cl: chlorination of a saturated carbon | -1.540
- NCCC(O)CCl ⇌ NCC=CCCl + water, O: loss of water | 0.631
- NCCC(O)CCl + water, O ⇌ NCCC(O)CO + hydrogen chloride, Cl: exchange of chlorine for hydroxyl | 0.203
- NCCC(O)CCl ⇌ NCCC=CCl + water, O: loss of water | 0.611
- NCCC(O)CCl + chlorine, ClCl ⇌ NCCC(O)C(Cl)Cl + hydrogen chloride, Cl: chlorination of a saturated carbon | -1.100
- NCCC(O)CCl ⇌ NCCC(=O)CCl + hydrogen, [H][H]: loss of hydrogen from the alcohol | 0.825
- NCCC(O)CCl + methane, C ⇌ CCC(O)CCl + methylamine, CN: exchange of groups with methane | 0.297
- NCCC(O)CCl + methane, C ⇌ CC(O)CCN + chloromethane, CCl: exchange of groups with methane | 0.207
- CC(=O)CCC=Cc1ccccc1 + nitric acid, O[N+](=O)[O-] ⇌ CC(=O)CCC=Cc1ccc([N+](=O)[O-])cc1 + water, O: nitration of the aromatic ring with nitric acid | -1.368
- CC(=O)CCC=Cc1ccccc1 + methane, C ⇌ styrene, C=Cc1ccccc1 + CCCC(C)=O: exchange of groups with methane | 0.223
- CC(=O)CCC=Cc1ccccc1 + chlorine, ClCl ⇌ O=C(CCl)CCC=Cc1ccccc1 + hydrogen chloride, Cl: chlorination of a saturated carbon | -1.085
- CC(=O)CCC=Cc1ccccc1 + bromine, BrBr ⇌ CC(=O)CCC(Br)C(Br)c1ccccc1: addition of bromine to the C=C bond | -1.185
- CC(=O)CCC=Cc1ccccc1 + hydrogen bromide, Br ⇌ CC(=O)CCC(Br)Cc1ccccc1: addition of hydrogen bromide to the C=C bond | -0.736
- CC(=O)CCC=Cc1ccccc1 + chlorine, ClCl ⇌ CC(=O)C(Cl)CC=Cc1ccccc1 + hydrogen chloride, Cl: chlorination of a saturated carbon | -1.234
- CC(=O)CCC=Cc1ccccc1 + hydrogen bromide, Br ⇌ CC(=O)CCCC(Br)c1ccccc1: addition of hydrogen bromide to the C=C bond | -0.650
- CC(=O)CCC=Cc1ccccc1 + methane, C ⇌ acetaldehyde, CC=O + CCCC=Cc1ccccc1: exchange of groups with methane | 0.422
- O=C(O)CC1C=CNC=C1 + hydrogen chloride, Cl ⇌ O=C(O)CC1C=CNC(Cl)C1: addition of hydrogen chloride to the C=C bond | -0.535
- O=C(O)CC1C=CNC=C1 + chlorine, ClCl ⇌ O=C(O)CC1(Cl)C=CNC=C1 + hydrogen chloride, Cl: chlorination of a saturated carbon | -1.473
- O=C(O)CC1C=CNC=C1 + bromine, BrBr ⇌ O=C(O)CC1C=CNC(Br)C1Br: addition of bromine to the C=C bond | -1.118
- O=C(O)CC1C=CNC=C1 + water, O ⇌ O=C(O)CC1C=CNC(O)C1: addition of water to the C=C bond | -0.405
- O=C(O)CC1C=CNC=C1 + methane, C ⇌ acetic acid, CC(=O)O + CC1C=CNC=C1: exchange of groups with methane | 0.133
- O=C(O)CC1C=CNC=C1 + methane, C ⇌ CCC1C=CNC=C1 + formic acid, O=CO: exchange of groups with methane | 0.440
- O=C(O)CC1C=CNC=C1 + chlorine, ClCl ⇌ O=C(O)C(Cl)C1C=CNC=C1 + hydrogen chloride, Cl: chlorination of a saturated carbon | -1.158
- O=C(O)CC1C=CNC=C1 + hydrogen bromide, Br ⇌ O=C(O)CC1C=CNC(Br)C1: addition of hydrogen bromide to the C=C bond | -0.666
- CCCc1nncs1 + nitric acid, O[N+](=O)[O-] ⇌ CCCc1nnc([N+](=O)[O-])s1 + water, O: nitration of the aromatic ring with nitric acid | -0.889
- CCCc1nncs1 + methane, C ⇌ propane, CCC + Cc1nncs1: exchange of groups with methane | 0.132
- CCCc1nncs1 + chlorine, ClCl ⇌ ClCCCc1nncs1 + hydrogen chloride, Cl: chlorination of a saturated carbon | -1.257
- CCCc1nncs1 + chlorine, ClCl ⇌ CCCc1nnc(Cl)s1 + hydrogen chloride, Cl: chlorination of the aromatic ring | -1.106
- CCCc1nncs1 + methane, C ⇌ ethane, CC + CCc1nncs1: exchange of groups with methane | 0.134
- CCCc1nncs1 + chlorine, ClCl ⇌ CC(Cl)Cc1nncs1 + hydrogen chloride, Cl: chlorination of a saturated carbon | -1.344
- CC(C)(C)C1COC(S(C)(=O)=O)C1 + chlorine, ClCl ⇌ CC(C)(C)C1COC(S(C)(=O)=O)C1Cl + hydrogen chloride, Cl: chlorination of a saturated carbon | -1.196
- CC(C)(C)C1COC(S(C)(=O)=O)C1 + chlorine, ClCl ⇌ CC(C)(C)C1COC(S(=O)(=O)CCl)C1 + hydrogen chloride, Cl: chlorination of a saturated carbon | -0.996
- CC(C)(C)C1COC(S(C)(=O)=O)C1 + methane, C ⇌ isobutane, CC(C)C + CC1COC(S(C)(=O)=O)C1: exchange of groups with methane | 0.165
- NC1CCCC(Cc2ccccc2)C1 + chlorine, ClCl ⇌ NC1CCCC(C(Cl)c2ccccc2)C1 + hydrogen chloride, Cl: chlorination of a saturated carbon | -1.298
- NC1CCCC(Cc2ccccc2)C1 + nitric acid, O[N+](=O)[O-] ⇌ NC1CCCC(Cc2ccccc2[N+](=O)[O-])C1 + water, O: nitration of the aromatic ring with nitric acid | -1.229
- NC1CCCC(Cc2ccccc2)C1 + nitric acid, O[N+](=O)[O-] ⇌ NC1CCCC(Cc2ccc([N+](=O)[O-])cc2)C1 + water, O: nitration of the aromatic ring with nitric acid | -1.355
- NC1CCCC(Cc2ccccc2)C1 + chlorine, ClCl ⇌ NC1CC(Cc2ccccc2)CCC1Cl + hydrogen chloride, Cl: chlorination of a saturated carbon | -1.391
- NC1CCCC(Cc2ccccc2)C1 + chlorine, ClCl ⇌ NC1CCCC(Cc2cccc(Cl)c2)C1 + hydrogen chloride, Cl: chlorination of the aromatic ring | -1.285
- NC1CCCC(Cc2ccccc2)C1 + chlorine, ClCl ⇌ NC1CCCC(Cc2ccccc2Cl)C1 + hydrogen chloride, Cl: chlorination of the aromatic ring | -1.311
- NC1CCCC(Cc2ccccc2)C1 + methane, C ⇌ CC1CCCC(N)C1 + toluene, Cc1ccccc1: exchange of groups with methane | 0.147